## Computed bond dissociation enthalpies (gas phase, 298.15 K, some bonds left out, ±0.5 kcal/mol)

### FC(F)(F)c1cnc(S)nc1

{"bond": "C-F", "radicals_formed": "[F] + F[C](F)c1cnc(S)nc1", "bond_dissociation_enthalpy_kcal_per_mol": 119.0}
{"bond": "C-C", "radicals_formed": "F[C](F)F + Sc1nc[c]cn1", "bond_dissociation_enthalpy_kcal_per_mol": 110.5}
{"bond": "C-S", "radicals_formed": "FC(F)(F)c1cn[c]nc1 + [SH]", "bond_dissociation_enthalpy_kcal_per_mol": 88.1}
{"bond": "C-H", "radicals_formed": "FC(F)(F)c1[c]nc(S)nc1 + [H]", "bond_dissociation_enthalpy_kcal_per_mol": 107.7}
{"bond": "S-H", "radicals_formed": "FC(F)(F)c1cnc([S])nc1 + [H]", "bond_dissociation_enthalpy_kcal_per_mol": 89.9}

### C=CC1CCCC(OC(C)=O)O1

{"bond": "C-C", "radicals_formed": "[CH]=C + CC(=O)OC1CCC[CH]O1", "bond_dissociation_enthalpy_kcal_per_mol": 99.2}
{"bond": "C-O", "radicals_formed": "C=CC1CCC[CH]O1 + CC([O])=O", "bond_dissociation_enthalpy_kcal_per_mol": 91.1}
{"bond": "C-O", "radicals_formed": "C=CC1CCCC([O])O1 + C[C]=O", "bond_dissociation_enthalpy_kcal_per_mol": 97.4}
{"bond": "C-C", "radicals_formed": "C=CC1CCCC(O[C]=O)O1 + [CH3]", "bond_dissociation_enthalpy_kcal_per_mol": 93.2}
{"bond": "C-H", "radicals_formed": "[CH]=CC1CCCC(OC(C)=O)O1 + [H]", "bond_dissociation_enthalpy_kcal_per_mol": 112.0}
{"bond": "C-H", "radicals_formed": "C=[C]C1CCCC(OC(C)=O)O1 + [H]", "bond_dissociation_enthalpy_kcal_per_mol": 109.7}
{"bond": "C-H", "radicals_formed": "C=C[C]1CCCC(OC(C)=O)O1 + [H]", "bond_dissociation_enthalpy_kcal_per_mol": 82.8}
{"bond": "C-H", "radicals_formed": "C=CC1[CH]CCC(OC(C)=O)O1 + [H]", "bond_dissociation_enthalpy_kcal_per_mol": 100.9}
{"bond": "C-H", "radicals_formed": "C=CC1C[CH]CC(OC(C)=O)O1 + [H]", "bond_dissociation_enthalpy_kcal_per_mol": 99.5}
{"bond": "C-H", "radicals_formed": "C=CC1CCC[C](OC(C)=O)O1 + [H]", "bond_dissociation_enthalpy_kcal_per_mol": 98.2}
{"bond": "C-H", "radicals_formed": "[CH2]C(=O)OC1CCCC(C=C)O1 + [H]", "bond_dissociation_enthalpy_kcal_per_mol": 98.7}

### NC=Cc1ccc(F)cc1

{"bond": "C-N", "radicals_formed": "[NH2] + [CH]=Cc1ccc(F)cc1", "bond_dissociation_enthalpy_kcal_per_mol": 102.4}
{"bond": "C-C", "radicals_formed": "[CH]=CN + Fc1cc[c]cc1", "bond_dissociation_enthalpy_kcal_per_mol": 118.7}
{"bond": "C-F", "radicals_formed": "NC=Cc1cc[c]cc1 + [F]", "bond_dissociation_enthalpy_kcal_per_mol": 126.6}
{"bond": "N-H", "radicals_formed": "[NH]C=Cc1ccc(F)cc1 + [H]", "bond_dissociation_enthalpy_kcal_per_mol": 83.0}
{"bond": "C-H", "radicals_formed": "N[C]=Cc1ccc(F)cc1 + [H]", "bond_dissociation_enthalpy_kcal_per_mol": 106.5}
{"bond": "C-H", "radicals_formed": "NC=[C]c1ccc(F)cc1 + [H]", "bond_dissociation_enthalpy_kcal_per_mol": 106.4}
{"bond": "C-H", "radicals_formed": "NC=Cc1[c]cc(F)cc1 + [H]", "bond_dissociation_enthalpy_kcal_per_mol": 110.2}
{"bond": "C-H", "radicals_formed": "NC=Cc1c[c]c(F)cc1 + [H]", "bond_dissociation_enthalpy_kcal_per_mol": 114.7}

### CC(=O)Nc1cccc2ccc3c(c12)NC(CN)CC3

{"bond": "C-C", "radicals_formed": "[CH3] + NCC1CCc2ccc3cccc(N[C]=O)c3c2N1", "bond_dissociation_enthalpy_kcal_per_mol": 88.6}
{"bond": "C-N", "radicals_formed": "C[C]=O + [NH]c1cccc2ccc3c(c12)NC(CN)CC3", "bond_dissociation_enthalpy_kcal_per_mol": 73.7}
{"bond": "C-N", "radicals_formed": "CC([NH])=O + NCC1CCc2ccc3ccc[c]c3c2N1", "bond_dissociation_enthalpy_kcal_per_mol": 106.6}
{"bond": "C-C", "radicals_formed": "CC(=O)Nc1cccc2ccc3c(c12)N[CH]CC3 + [CH2]N", "bond_dissociation_enthalpy_kcal_per_mol": 76.7}
{"bond": "C-N", "radicals_formed": "[CH2]C1CCc2ccc3cccc(NC(C)=O)c3c2N1 + [NH2]", "bond_dissociation_enthalpy_kcal_per_mol": 89.4}
{"bond": "C-H", "radicals_formed": "[CH2]C(=O)Nc1cccc2ccc3c(c12)NC(CN)CC3 + [H]", "bond_dissociation_enthalpy_kcal_per_mol": 98.9}
{"bond": "N-H", "radicals_formed": "CC(=O)[N]c1cccc2ccc3c(c12)NC(CN)CC3 + [H]", "bond_dissociation_enthalpy_kcal_per_mol": 86.7}
{"bond": "C-H", "radicals_formed": "CC(=O)Nc1[c]ccc2ccc3c(c12)NC(CN)CC3 + [H]", "bond_dissociation_enthalpy_kcal_per_mol": 113.7}
{"bond": "C-H", "radicals_formed": "CC(=O)Nc1c[c]cc2ccc3c(c12)NC(CN)CC3 + [H]", "bond_dissociation_enthalpy_kcal_per_mol": 113.1}
{"bond": "C-H", "radicals_formed": "CC(=O)Nc1cc[c]c2ccc3c(c12)NC(CN)CC3 + [H]", "bond_dissociation_enthalpy_kcal_per_mol": 113.2}
{"bond": "C-H", "radicals_formed": "CC(=O)Nc1cccc2[c]cc3c(c12)NC(CN)CC3 + [H]", "bond_dissociation_enthalpy_kcal_per_mol": 114.0}
{"bond": "C-H", "radicals_formed": "CC(=O)Nc1cccc2c[c]c3c(c12)NC(CN)CC3 + [H]", "bond_dissociation_enthalpy_kcal_per_mol": 112.3}
{"bond": "N-H", "radicals_formed": "CC(=O)Nc1cccc2ccc3c(c12)[N]C(CN)CC3 + [H]", "bond_dissociation_enthalpy_kcal_per_mol": 79.2}
{"bond": "C-H", "radicals_formed": "CC(=O)Nc1cccc2ccc3c(c12)N[C](CN)CC3 + [H]", "bond_dissociation_enthalpy_kcal_per_mol": 89.3}
{"bond": "C-H", "radicals_formed": "CC(=O)Nc1cccc2ccc3c(c12)NC([CH]N)CC3 + [H]", "bond_dissociation_enthalpy_kcal_per_mol": 93.9}
{"bond": "N-H", "radicals_formed": "CC(=O)Nc1cccc2ccc3c(c12)NC(C[NH])CC3 + [H]", "bond_dissociation_enthalpy_kcal_per_mol": 101.1}
{"bond": "C-H", "radicals_formed": "CC(=O)Nc1cccc2ccc3c(c12)NC(CN)[CH]C3 + [H]", "bond_dissociation_enthalpy_kcal_per_mol": 100.4}
{"bond": "C-H", "radicals_formed": "CC(=O)Nc1cccc2ccc3c(c12)NC(CN)C[CH]3 + [H]", "bond_dissociation_enthalpy_kcal_per_mol": 83.1}

### COCC(=O)CC(=O)OC

{"bond": "C-O", "radicals_formed": "[CH3] + COC(=O)CC(=O)C[O]", "bond_dissociation_enthalpy_kcal_per_mol": 83.4}
{"bond": "C-O", "radicals_formed": "C[O] + [CH2]C(=O)CC(=O)OC", "bond_dissociation_enthalpy_kcal_per_mol": 79.4}
{"bond": "C-C", "radicals_formed": "[CH2]OC + COC(=O)C[C]=O", "bond_dissociation_enthalpy_kcal_per_mol": 81.2}
{"bond": "C-C", "radicals_formed": "COC[C]=O + [CH2]C(=O)OC", "bond_dissociation_enthalpy_kcal_per_mol": 79.7}
{"bond": "C-C", "radicals_formed": "[CH2]C(=O)COC + CO[C]=O", "bond_dissociation_enthalpy_kcal_per_mol": 86.6}
{"bond": "C-O", "radicals_formed": "COCC(=O)C[C]=O + C[O]", "bond_dissociation_enthalpy_kcal_per_mol": 100.4}
{"bond": "C-O", "radicals_formed": "COCC(=O)CC([O])=O + [CH3]", "bond_dissociation_enthalpy_kcal_per_mol": 88.6}
{"bond": "C-H", "radicals_formed": "[CH2]OCC(=O)CC(=O)OC + [H]", "bond_dissociation_enthalpy_kcal_per_mol": 97.1}
{"bond": "C-H", "radicals_formed": "CO[CH]C(=O)CC(=O)OC + [H]", "bond_dissociation_enthalpy_kcal_per_mol": 84.9}
{"bond": "C-H", "radicals_formed": "COCC(=O)[CH]C(=O)OC + [H]", "bond_dissociation_enthalpy_kcal_per_mol": 94.7}
{"bond": "C-H", "radicals_formed": "[CH2]OC(=O)CC(=O)COC + [H]", "bond_dissociation_enthalpy_kcal_per_mol": 99.7}

### CC(C)(C)c1ccc(S(C)(=O)=O)[nH]1

{"bond": "C-C", "radicals_formed": "[CH3] + C[C](C)c1ccc(S(C)(=O)=O)[nH]1", "bond_dissociation_enthalpy_kcal_per_mol": 74.6}
{"bond": "C-C", "radicals_formed": "C[C](C)C + CS(=O)(=O)c1cc[c][nH]1", "bond_dissociation_enthalpy_kcal_per_mol": 108.5}
{"bond": "C-S", "radicals_formed": "CC(C)(C)c1cc[c][nH]1 + C[S](=O)=O", "bond_dissociation_enthalpy_kcal_per_mol": 91.8}
{"bond": "C-S", "radicals_formed": "CC(C)(C)c1ccc([S](=O)=O)[nH]1 + [CH3]", "bond_dissociation_enthalpy_kcal_per_mol": 71.9}
{"bond": "C-H", "radicals_formed": "[CH2]C(C)(C)c1ccc(S(C)(=O)=O)[nH]1 + [H]", "bond_dissociation_enthalpy_kcal_per_mol": 102.2}
{"bond": "C-H", "radicals_formed": "CC(C)(C)c1[c]cc(S(C)(=O)=O)[nH]1 + [H]", "bond_dissociation_enthalpy_kcal_per_mol": 119.2}
{"bond": "C-H", "radicals_formed": "CC(C)(C)c1c[c]c(S(C)(=O)=O)[nH]1 + [H]", "bond_dissociation_enthalpy_kcal_per_mol": 120.4}
{"bond": "C-H", "radicals_formed": "[CH2]S(=O)(=O)c1ccc(C(C)(C)C)[nH]1 + [H]", "bond_dissociation_enthalpy_kcal_per_mol": 103.2}
{"bond": "N-H", "radicals_formed": "CC(C)(C)C1=CC=C(S(C)(=O)=O)[N]1 + [H]", "bond_dissociation_enthalpy_kcal_per_mol": 95.2}